## Conformers, computed (isolated molecules, atoms numbered as in the SMILES, hydrogens last, from a machine-learned potential, ±0.004 eV)

### C#C[C@@H]1N[C@@H](Br)[C@H]2CCC[C@H](OCC)[C@@H]2[C@H](/C=C\c2cnn[nH]2)N1

conformer: shape | ΔE (eV)
1: C10-C11-O12-C13 79°; C11-O12-C13-C14 175°; C15-C16-C17-C18 -119°; C17-C18-C19-C20 164°; C5 on C7 equatorial; O12 on C11 axial; C16 on C15 equatorial; hydrogen bond N23-H···N24 1.92 Å; hydrogen bond N24-H···O12 2.10 Å | 0.000
2: C10-C11-O12-C13 74°; C11-O12-C13-C14 170°; C15-C16-C17-C18 85°; C17-C18-C19-C20 175°; C5 on C7 equatorial; O12 on C11 axial; C16 on C15 equatorial; hydrogen bond N24-H···O12 2.15 Å | 0.078
3: C10-C11-O12-C13 104°; C11-O12-C13-C14 -72°; C15-C16-C17-C18 -132°; C17-C18-C19-C20 174°; C5 on C7 equatorial; O12 on C11 axial; C16 on C15 equatorial; hydrogen bond N23-H···N24 1.88 Å; hydrogen bond N24-H···O12 2.07 Å | 0.121
4: C10-C11-O12-C13 71°; C11-O12-C13-C14 -155°; C15-C16-C17-C18 -108°; C17-C18-C19-C20 -170°; hydrogen bond N23-H···N24 2.15 Å | 0.184
5: C10-C11-O12-C13 79°; C11-O12-C13-C14 178°; C15-C16-C17-C18 -116°; C17-C18-C19-C20 -36°; C5 on C7 equatorial; O12 on C11 axial; C16 on C15 equatorial; hydrogen bond N24-H···O12 2.18 Å | 0.254

### C#C[C@@H]1N[C@@](C#N)(CC)OC[C@@H]1C=O

1: N4-C5-C8-C9 62°; C11-C12-C13-O14 135°; C2 on C3 axial; C6 on C5 axial; C8 on C5 equatorial; C13 on C12 equatorial | 0.000
2: N4-C5-C8-C9 178°; C11-C12-C13-O14 -35° | 0.062
3: N4-C5-C8-C9 56°; C11-C12-C13-O14 -35° | 0.092
4: N4-C5-C8-C9 -64°; C11-C12-C13-O14 104° | 0.108
5: N4-C5-C8-C9 -64°; C11-C12-C13-O14 16° | 0.143

### C#C[C@@H]1N[C@@](C#N)(CC)OC[C@H]1C=O

1: N4-C5-C8-C9 -179°; C11-C12-C13-O14 122°; C2 on C3 axial; C6 on C5 axial; C8 on C5 equatorial; C13 on C12 axial | 0.000
2: N4-C5-C8-C9 -61°; C11-C12-C13-O14 122°; C2 on C3 axial; C6 on C5 axial; C8 on C5 equatorial; C13 on C12 axial | 0.006
3: N4-C5-C8-C9 178°; C11-C12-C13-O14 -125°; C2 on C3 axial; C6 on C5 axial; C8 on C5 equatorial; C13 on C12 axial | 0.146
4: N4-C5-C8-C9 -62°; C11-C12-C13-O14 -126°; C2 on C3 axial; C6 on C5 axial; C8 on C5 equatorial; C13 on C12 axial | 0.149
5: N4-C5-C8-C9 -64°; C11-C12-C13-O14 -12° | 0.226

### C#C[C@@H]1N[C@](C#N)(CC)OC[C@@H]1C=O

1: N4-C5-C8-C9 -179°; C11-C12-C13-O14 45°; C2 on C3 equatorial; C6 on C5 axial; C8 on C5 equatorial; C13 on C12 axial | 0.000
2: N4-C5-C8-C9 60°; C11-C12-C13-O14 47°; C2 on C3 equatorial; C6 on C5 axial; C8 on C5 equatorial; C13 on C12 axial | 0.007
3: N4-C5-C8-C9 -62°; C11-C12-C13-O14 43°; C2 on C3 equatorial; C6 on C5 axial; C8 on C5 equatorial; C13 on C12 axial | 0.021
4: N4-C5-C8-C9 -179°; C11-C12-C13-O14 8° | 0.240
5: N4-C5-C8-C9 -58°; C11-C12-C13-O14 7° | 0.250

### C#C[C@@H]1N[C@](C#N)(CC)OC[C@H]1C=O

1: N4-C5-C8-C9 60°; C11-C12-C13-O14 -3°; C2 on C3 equatorial; C6 on C5 axial; C8 on C5 equatorial; C13 on C12 equatorial | 0.000
2: N4-C5-C8-C9 59°; C11-C12-C13-O14 -20° | 0.259
3: N4-C5-C8-C9 176°; C11-C12-C13-O14 125° | 0.270
4: N4-C5-C8-C9 176°; C11-C12-C13-O14 -19° | 0.270
5: N4-C5-C8-C9 59°; C11-C12-C13-O14 -114° | 0.292

### C#C[C@@H]1N[C@@](C)(OC(F)(F)F)N(C)[C@@H]1Cl

1: N4-C5-O7-C8 71°; C5-O7-C8-F9 -41° | 0.000
2: N4-C5-O7-C8 31°; C5-O7-C8-F9 -80° | 0.018
3: N4-C5-O7-C8 79°; C5-O7-C8-F9 -167° | 0.062
4: N4-C5-O7-C8 -81°; C5-O7-C8-F9 -79° | 0.063
5: N4-C5-O7-C8 160°; C5-O7-C8-F9 51° | 0.135